Computed forces (±9 kJ/mol/nm), one bond to hydrogen stretched or pressed. Atoms in the order of the SMILES, hydrogens last

molecule,bond,relaxed length (nm),length (nm),"force on H, away from its neighbour (kJ/mol/nm)",energy above the relaxed shape (kJ/mol)
NC[C@@H](O)[C@H](O)S,O6–H15,0.0962,0.1251,-5524,110.6
CC(=O)CCOCOCN,C7–H19,0.1093,0.1203,-2482,15.1
C=CO[C@@H](/C=C/CN)CN,C6–H16,0.1083,0.1299,-3989,52.8
CC(C)(C)CO/C=C/CO,C1–H12,0.1087,0.1000,3673,14.9